Isomers of C9H10ClNO (computed, isolated molecules, 298.15 K, ±0.9 kJ/mol)

isomer	relative enthalpy (kJ/mol)
ClCC/N=C/Oc1ccccc1	0.0
ClCC/N=C\Oc1ccccc1	3.9